## Calculated reaction thermochemistry (gas phase, 298.15 K, ±3 kJ/mol)

reaction	type	ΔH (kJ/mol)
COc1ccc(CN=CBr)cc1 + ClCl -> COc1ccc(C(Cl)N=CBr)cc1 + Cl	chlorination of a saturated carbon	-120.0
COc1ccc(CN=CCF)cc1 + [H][H] -> COc1ccc(CNCCF)cc1	hydrogenation of the C=N bond	-100.8
COc1ccc(CN=Cc2cccs2)cc1 + O[N+](=O)[O-] -> COc1ccc(CN=Cc2cccs2)c([N+](=O)[O-])c1 + O	nitration of the aromatic ring with nitric acid	-121.5
CS(=O)(=O)C=NCF + [H][H] -> CS(=O)(=O)CNCF	hydrogenation of the C=N bond	-128.2
CS(=O)(=O)CN=CCO + C -> C=NCS(C)(=O)=O + CCO	exchange of groups with methane	39.6
CS(=O)(=O)CN=CN + ClCl -> NC=NCS(=O)(=O)CCl + Cl	chlorination of a saturated carbon	-93.8